Geometry and vibrations, calculated (gas phase, Å, at the energy minimum)

O=C(O)C[C@H]1O[C@@H]1Cl, C4H5ClO3

Vibrational wavenumbers, cm⁻¹: 41, 58, 104, 213, 307, 324, 432, 518, 539, 633, 663, 766, 819, 903, 965, 969, 1079, 1120, 1143, 1172, 1244, 1278, 1307, 1324, 1406, 1452, 1497, 1826, 3058, 3122, 3176, 3179, 3768
Zero-point energy: 241.7 kJ/mol
Entropy at 298.15 K (vibrations below 60 cm^-1 counted as 60): 379.6 J/(mol K)
Rotational constants (GHz): 6.112, 0.684, 0.663

13
O=C(O)C[C@H]1O[C@@H]1Cl
C -0.280 1.561 -0.598
Cl 0.828 -2.680 2.319
C 0.119 -1.897 0.922
C 0.252 0.152 -0.626
H 0.746 0.099 1.526
H -0.917 2.895 -1.736
O -0.983 -1.071 1.156
O -0.609 1.985 -1.833
H -0.341 -0.445 -1.316
H 1.269 0.196 -1.024
C 0.258 -0.460 0.739
O -0.383 2.246 0.383
H 0.040 -2.581 0.089

O=C(O)C[C@H]1O[C@@H]1F, C4H5FO3

Vibrational wavenumbers, cm⁻¹: 30, 61, 138, 279, 302, 368, 519, 528, 556, 637, 657, 842, 875, 908, 1000, 1077, 1133, 1152, 1161, 1192, 1229, 1285, 1310, 1366, 1422, 1469, 1525, 1820, 3065, 3110, 3173, 3178, 3770
Zero-point energy: 246.0 kJ/mol
Entropy at 298.15 K (vibrations below 60 cm^-1 counted as 60): 368.5 J/(mol K)
Rotational constants (GHz): 5.003, 1.057, 0.929

13
O=C(O)C[C@H]1O[C@@H]1F
F -1.432 -2.727 0.119
H 1.430 0.628 -0.905
H -0.730 -0.755 -1.419
C 0.689 0.370 -0.147
H 1.242 0.190 0.774
O 0.468 2.636 0.459
C -0.218 1.553 0.048
O 0.685 -2.087 -0.542
C -0.076 -0.849 -0.562
H -0.113 -1.926 1.406
O -1.406 1.557 -0.137
C -0.363 -1.938 0.353
H -0.177 3.348 0.555

O=C(O)C[C@H]1O[C@H]1OC(F)(F)F, C5H5F3O4

Vibrational wavenumbers, cm⁻¹: 26, 29, 39, 84, 137, 166, 233, 338, 390, 410, 434, 499, 534, 550, 619, 635, 657, 676, 705, 841, 867, 893, 910, 993, 1083, 1091, 1150, 1167, 1182, 1217, 1236, 1270, 1299, 1314, 1316, 1396, 1432, 1468, 1527, 1816, 3076, 3133, 3169, 3186, 3771
Zero-point energy: 292.9 kJ/mol
Entropy at 298.15 K (vibrations below 60 cm^-1 counted as 60): 443.1 J/(mol K)
Rotational constants (GHz): 1.726, 0.483, 0.442

17
O=C(O)C[C@H]1O[C@H]1OC(F)(F)F
F -0.499 -3.032 1.414
O -0.478 2.509 -0.862
C -0.752 -0.994 -0.365
C 0.044 -0.173 -1.255
C -0.978 -1.847 1.780
H -1.763 -1.306 -0.593
F -2.309 -1.931 1.734
F -0.616 -1.603 3.023
H 1.487 0.367 0.237
O -0.510 -0.844 1.006
C 0.627 2.130 -0.577
O 0.272 -1.593 -1.107
H 1.979 0.725 -1.406
C 1.126 0.720 -0.727
H 1.184 3.819 -0.016
O 1.579 2.941 -0.082
H -0.392 0.112 -2.204